## Reaction thermochemistry, calculated (gas phase, 298.15 K, machine-learned potential, ±2 kJ/mol)

reaction,type,reaction enthalpy (kJ/mol),Gibbs energy of reaction (kJ/mol)
CBC1OC1Cl + Cl = CBC1CO1 + ClCl,reverse of the chlorination of a saturated carbon,127.4,126.2
CBC(O)CO = CBC1CO1 + O,reverse of the opening of the epoxide with water,82.6,40.4
CBC1(Cl)CO1 + Cl = CBC1CO1 + ClCl,reverse of the chlorination of a saturated carbon,128.1,128.1